## Computed electron affinities of radicals (gas phase, 298.15 K, ±2 kJ/mol)

radical	anion	electron affinity (kJ/mol)
[O]P(=O)(O)OCC1CC1	O=P([O-])(O)OCC1CC1	411.2
[O]P(=O)(O)OCC1CO1	O=P([O-])(O)OCC1CO1	420.0
[O]P(=O)(O)OCOc1ccccc1	O=P([O-])(O)OCOc1ccccc1	455.2
[O]P(=O)(O)OCCCO	O=P([O-])(O)OCCCO	456.3
[O]P(=O)(O)OCC(F)F	O=P([O-])(O)OCC(F)F	457.4